**Bond lengths and angles of C[Si](C)(C)[C@H](C=O)CCc1ccccc1, computed (isolated molecules, atoms numbered as in the SMILES, hydrogens last)**

bond: length (Å)
C1-Si2: 1.864
Si2-C3: 1.866
Si2-C4: 1.868
Si2-C5: 1.906
C5-C6: 1.488
C6=O7: 1.213
C5-C8: 1.529
C8-C9: 1.535
C9-C10: 1.504
C10:C11: 1.394
C11:C12: 1.392
C12:C13: 1.390
C13:C14: 1.392
C14:C15: 1.390
C15:C10: 1.397

angle: value (degrees)
C1-Si2-C3: 110.9
C1-Si2-C4: 110.2
C1-Si2-C5: 108.8
C3-Si2-C4: 109.6
C3-Si2-C5: 107.8
C4-Si2-C5: 109.4
Si2-C5-C6: 108.6
Si2-C5-C8: 111.5
C6-C5-C8: 113.2
C5-C6-O7: 124.8
C5-C8-C9: 113.2
C8-C9-C10: 112.4
C9-C10-C11: 120.9
C9-C10-C15: 120.6